**Enthalpies of isomers (computed, gas phase, 298.15 K)**

C12H11N3O3 (±0.8 kcal/mol)

isomer,ΔH relative to the lowest isomer listed (kcal/mol)
O=C(Oc1ncnnc1CCO)c1ccccc1,45.8
COC(=O)c1cnc(NC(=O)c2ccccc2)[nH]1,0.0

C4H6OS (±0.16 kcal/mol)

isomer,ΔH relative to the lowest isomer listed (kcal/mol)
S/C=C/[C@H]1CO1,0.1
S/C=C\[C@H]1CO1,0.0

C9H12O2S (±0.2 kcal/mol)

isomer,ΔH relative to the lowest isomer listed (kcal/mol)
C#CC/C=C\[C@H]1C[C@H]1S(C)(=O)=O,1.3
C#CC/C=C/[C@H]1C[C@@H]1S(C)(=O)=O,0.2
C#CC/C=C\[C@H]1C[C@@H]1S(C)(=O)=O,0.1
C#CC/C=C/[C@H]1C[C@H]1S(C)(=O)=O,0.0

C11H13NO4S (±0.7 kcal/mol)

isomer,ΔH relative to the lowest isomer listed (kcal/mol)
CS(=O)(=O)CC(=O)/C=C(\O)c1ccc(N)cc1,13.2
CC(=O)[C@H](NC(=O)c1ccccc1)S(C)(=O)=O,7.7
COC(=O)c1ccc(C(=O)OCN)c(C)c1S,0.0

C6H10O2S (±0.19 kcal/mol)

isomer,ΔH relative to the lowest isomer listed (kcal/mol)
CO/C=C\C(=O)CSC,3.2
CO/C=C/C(=O)CSC,0.0

C15H20S (±0.3 kcal/mol)

isomer,ΔH relative to the lowest isomer listed (kcal/mol)
C=C[C@H](S/C=C\c1ccc(C)cc1)C(C)C,0.5
C=C[C@H](S/C=C/c1ccc(C)cc1)C(C)C,0.0

C4H7NO3 (±0.18 kcal/mol)

isomer,ΔH relative to the lowest isomer listed (kcal/mol)
O=C(O)C[N@]1C[C@H]1O,0.1
O=C(O)C[N@]1C[C@@H]1O,0.0

C10H14O2 (±0.2 kcal/mol)

isomer,ΔH relative to the lowest isomer listed (kcal/mol)
C=C(C)/C=C(/CC(=O)O)C1CC1,1.1
C=C(C)/C=C(\CC(=O)O)C1CC1,0.0